**Computed bond strengths (isolated molecules, 298.15 K, machine-learned potential, ±2 kJ/mol)**

CSCNC(=O)C(C)CO:

{"bond": "C-S", "radicals_formed": "methyl radical, [CH3] + CC(CO)C(=O)NC[S]", "bond_dissociation_enthalpy_kj_per_mol": 316}
{"bond": "C-S", "radicals_formed": "C[S] + [CH2]NC(=O)C(C)CO", "bond_dissociation_enthalpy_kj_per_mol": 285}
{"bond": "C-N", "radicals_formed": "[CH2]SC + CC(CO)C([NH])=O", "bond_dissociation_enthalpy_kj_per_mol": 379}
{"bond": "C-N", "radicals_formed": "CSC[NH] + CC([C]=O)CO", "bond_dissociation_enthalpy_kj_per_mol": 412}
{"bond": "C-C", "radicals_formed": "CSCN[C]=O + C[CH]CO", "bond_dissociation_enthalpy_kj_per_mol": 374}
{"bond": "C-C", "radicals_formed": "CSCNC(=O)[CH]CO + methyl radical, [CH3]", "bond_dissociation_enthalpy_kj_per_mol": 356}
{"bond": "C-C", "radicals_formed": "C[CH]C(=O)NCSC + [CH2]O", "bond_dissociation_enthalpy_kj_per_mol": 344}
{"bond": "C-O", "radicals_formed": "[CH2]C(C)C(=O)NCSC + hydroxyl radical, [OH]", "bond_dissociation_enthalpy_kj_per_mol": 407}
{"bond": "C-H", "radicals_formed": "[CH2]SCNC(=O)C(C)CO + hydrogen atom, [H]", "bond_dissociation_enthalpy_kj_per_mol": 396}
{"bond": "C-H", "radicals_formed": "CS[CH]NC(=O)C(C)CO + hydrogen atom, [H]", "bond_dissociation_enthalpy_kj_per_mol": 388}
{"bond": "N-H", "radicals_formed": "CSC[N]C(=O)C(C)CO + hydrogen atom, [H]", "bond_dissociation_enthalpy_kj_per_mol": 450}
{"bond": "C-H", "radicals_formed": "CSCNC(=O)[C](C)CO + hydrogen atom, [H]", "bond_dissociation_enthalpy_kj_per_mol": 391}
{"bond": "C-H", "radicals_formed": "[CH2]C(CO)C(=O)NCSC + hydrogen atom, [H]", "bond_dissociation_enthalpy_kj_per_mol": 425}
{"bond": "C-H", "radicals_formed": "CSCNC(=O)C(C)[CH]O + hydrogen atom, [H]", "bond_dissociation_enthalpy_kj_per_mol": 394}
{"bond": "O-H", "radicals_formed": "CSCNC(=O)C(C)C[O] + hydrogen atom, [H]", "bond_dissociation_enthalpy_kj_per_mol": 445}

CSCNC(=O)C(CN(C)C)C(C)(C)C:

{"bond": "C-S", "radicals_formed": "methyl radical, [CH3] + CN(C)CC(C(=O)NC[S])C(C)(C)C", "bond_dissociation_enthalpy_kj_per_mol": 308}
{"bond": "C-S", "radicals_formed": "C[S] + [CH2]NC(=O)C(CN(C)C)C(C)(C)C", "bond_dissociation_enthalpy_kj_per_mol": 280}
{"bond": "C-N", "radicals_formed": "[CH2]SC + CN(C)CC(C([NH])=O)C(C)(C)C", "bond_dissociation_enthalpy_kj_per_mol": 371}
{"bond": "C-N", "radicals_formed": "CSC[NH] + CN(C)CC([C]=O)C(C)(C)C", "bond_dissociation_enthalpy_kj_per_mol": 411}
{"bond": "C-C", "radicals_formed": "CSCN[C]=O + CN(C)C[CH]C(C)(C)C", "bond_dissociation_enthalpy_kj_per_mol": 362}
{"bond": "C-C", "radicals_formed": "CSCNC(=O)[CH]C(C)(C)C + [CH2]N(C)C", "bond_dissociation_enthalpy_kj_per_mol": 313}
{"bond": "C-N", "radicals_formed": "[CH2]C(C(=O)NCSC)C(C)(C)C + C[N]C", "bond_dissociation_enthalpy_kj_per_mol": 334}
{"bond": "C-N", "radicals_formed": "C[N]CC(C(=O)NCSC)C(C)(C)C + methyl radical, [CH3]", "bond_dissociation_enthalpy_kj_per_mol": 324}
{"bond": "C-C", "radicals_formed": "CSCNC(=O)[CH]CN(C)C + tert-butyl radical, C[C](C)C", "bond_dissociation_enthalpy_kj_per_mol": 323}
{"bond": "C-C", "radicals_formed": "CSCNC(=O)C(CN(C)C)[C](C)C + methyl radical, [CH3]", "bond_dissociation_enthalpy_kj_per_mol": 353}
{"bond": "C-H", "radicals_formed": "[CH2]SCNC(=O)C(CN(C)C)C(C)(C)C + hydrogen atom, [H]", "bond_dissociation_enthalpy_kj_per_mol": 392}
{"bond": "C-H", "radicals_formed": "CS[CH]NC(=O)C(CN(C)C)C(C)(C)C + hydrogen atom, [H]", "bond_dissociation_enthalpy_kj_per_mol": 379}
{"bond": "N-H", "radicals_formed": "CSC[N]C(=O)C(CN(C)C)C(C)(C)C + hydrogen atom, [H]", "bond_dissociation_enthalpy_kj_per_mol": 443}
{"bond": "C-H", "radicals_formed": "CSCNC(=O)[C](CN(C)C)C(C)(C)C + hydrogen atom, [H]", "bond_dissociation_enthalpy_kj_per_mol": 383}
{"bond": "C-H", "radicals_formed": "CSCNC(=O)C([CH]N(C)C)C(C)(C)C + hydrogen atom, [H]", "bond_dissociation_enthalpy_kj_per_mol": 387}
{"bond": "C-H", "radicals_formed": "[CH2]N(C)CC(C(=O)NCSC)C(C)(C)C + hydrogen atom, [H]", "bond_dissociation_enthalpy_kj_per_mol": 392}
{"bond": "C-H", "radicals_formed": "[CH2]C(C)(C)C(CN(C)C)C(=O)NCSC + hydrogen atom, [H]", "bond_dissociation_enthalpy_kj_per_mol": 423}

CSCNC(=O)C(CN)C1CC1:

{"bond": "C-S", "radicals_formed": "methyl radical, [CH3] + NCC(C(=O)NC[S])C1CC1", "bond_dissociation_enthalpy_kj_per_mol": 314}
{"bond": "C-S", "radicals_formed": "C[S] + [CH2]NC(=O)C(CN)C1CC1", "bond_dissociation_enthalpy_kj_per_mol": 279}
{"bond": "C-N", "radicals_formed": "[CH2]SC + [NH]C(=O)C(CN)C1CC1", "bond_dissociation_enthalpy_kj_per_mol": 379}
{"bond": "C-N", "radicals_formed": "CSC[NH] + NCC([C]=O)C1CC1", "bond_dissociation_enthalpy_kj_per_mol": 415}
{"bond": "C-C", "radicals_formed": "CSCN[C]=O + NC[CH]C1CC1", "bond_dissociation_enthalpy_kj_per_mol": 365}
{"bond": "C-C", "radicals_formed": "CSCNC(=O)[CH]C1CC1 + [CH2]N", "bond_dissociation_enthalpy_kj_per_mol": 313}
{"bond": "C-N", "radicals_formed": "[CH2]C(C(=O)NCSC)C1CC1 + amino radical, [NH2]", "bond_dissociation_enthalpy_kj_per_mol": 372}
{"bond": "C-C", "radicals_formed": "CSCNC(=O)[CH]CN + [CH]1CC1", "bond_dissociation_enthalpy_kj_per_mol": 392}
{"bond": "C-H", "radicals_formed": "[CH2]SCNC(=O)C(CN)C1CC1 + hydrogen atom, [H]", "bond_dissociation_enthalpy_kj_per_mol": 394}
{"bond": "C-H", "radicals_formed": "CS[CH]NC(=O)C(CN)C1CC1 + hydrogen atom, [H]", "bond_dissociation_enthalpy_kj_per_mol": 379}
{"bond": "N-H", "radicals_formed": "CSC[N]C(=O)C(CN)C1CC1 + hydrogen atom, [H]", "bond_dissociation_enthalpy_kj_per_mol": 455}
{"bond": "C-H", "radicals_formed": "CSCNC(=O)[C](CN)C1CC1 + hydrogen atom, [H]", "bond_dissociation_enthalpy_kj_per_mol": 378}
{"bond": "C-H", "radicals_formed": "CSCNC(=O)C([CH]N)C1CC1 + hydrogen atom, [H]", "bond_dissociation_enthalpy_kj_per_mol": 387}
{"bond": "N-H", "radicals_formed": "CSCNC(=O)C(C[NH])C1CC1 + hydrogen atom, [H]", "bond_dissociation_enthalpy_kj_per_mol": 419}
{"bond": "C-H", "radicals_formed": "CSCNC(=O)C(CN)[C]1CC1 + hydrogen atom, [H]", "bond_dissociation_enthalpy_kj_per_mol": 440}
{"bond": "C-H", "radicals_formed": "CSCNC(=O)C(CN)C1[CH]C1 + hydrogen atom, [H]", "bond_dissociation_enthalpy_kj_per_mol": 451}

N#CCC(C(=O)O)C(=O)NCCN:

{"bond": "C-C", "radicals_formed": "[C]#N + [CH2]C(C(=O)O)C(=O)NCCN", "bond_dissociation_enthalpy_kj_per_mol": 502}
{"bond": "C-C", "radicals_formed": "[CH2]C#N + NCCNC(=O)[CH]C(=O)O", "bond_dissociation_enthalpy_kj_per_mol": 308}
{"bond": "C-C", "radicals_formed": "N#CC[CH]C(=O)NCCN + O=[C]O", "bond_dissociation_enthalpy_kj_per_mol": 355}
{"bond": "C-O", "radicals_formed": "N#CCC([C]=O)C(=O)NCCN + hydroxyl radical, [OH]", "bond_dissociation_enthalpy_kj_per_mol": 462}
{"bond": "C-C", "radicals_formed": "N#CC[CH]C(=O)O + NCCN[C]=O", "bond_dissociation_enthalpy_kj_per_mol": 339}
{"bond": "C-N", "radicals_formed": "N#CCC([C]=O)C(=O)O + [NH]CCN", "bond_dissociation_enthalpy_kj_per_mol": 422}
{"bond": "C-N", "radicals_formed": "N#CCC(C([NH])=O)C(=O)O + [CH2]CN", "bond_dissociation_enthalpy_kj_per_mol": 422}
{"bond": "C-C", "radicals_formed": "[CH2]NC(=O)C(CC#N)C(=O)O + [CH2]N", "bond_dissociation_enthalpy_kj_per_mol": 325}
{"bond": "C-N", "radicals_formed": "[CH2]CNC(=O)C(CC#N)C(=O)O + amino radical, [NH2]", "bond_dissociation_enthalpy_kj_per_mol": 362}
{"bond": "C-H", "radicals_formed": "N#C[CH]C(C(=O)O)C(=O)NCCN + hydrogen atom, [H]", "bond_dissociation_enthalpy_kj_per_mol": 382}
{"bond": "C-H", "radicals_formed": "N#CC[C](C(=O)O)C(=O)NCCN + hydrogen atom, [H]", "bond_dissociation_enthalpy_kj_per_mol": 380}
{"bond": "O-H", "radicals_formed": "N#CCC(C([O])=O)C(=O)NCCN + hydrogen atom, [H]", "bond_dissociation_enthalpy_kj_per_mol": 462}
{"bond": "N-H", "radicals_formed": "N#CCC(C(=O)O)C(=O)[N]CCN + hydrogen atom, [H]", "bond_dissociation_enthalpy_kj_per_mol": 458}
{"bond": "C-H", "radicals_formed": "N#CCC(C(=O)O)C(=O)N[CH]CN + hydrogen atom, [H]", "bond_dissociation_enthalpy_kj_per_mol": 394}
{"bond": "C-H", "radicals_formed": "N#CCC(C(=O)O)C(=O)NC[CH]N + hydrogen atom, [H]", "bond_dissociation_enthalpy_kj_per_mol": 383}
{"bond": "N-H", "radicals_formed": "N#CCC(C(=O)O)C(=O)NCC[NH] + hydrogen atom, [H]", "bond_dissociation_enthalpy_kj_per_mol": 417}